**Computed proton affinities of CCc1cccc(S(=O)(=O)OC)c1 (gas phase, 298.15 K, ±0.6 kcal/mol)**

| ion formed | atom | proton affinity (kcal/mol) |
| --- | --- | --- |
| CCc1cccc(S(=O)(=[OH+])OC)c1 | O | 195.0 |
| CCc1cccc(S(=O)(=O)[OH+]C)c1 | O | 184.5 |